## Bond strengths of Fc1cnc(Cl)c2noc(C=CC(F)F)c12, calculated (gas phase, 298.15 K, from a machine-learned potential, ±0.03 eV)

| bond | radicals formed | bond dissociation enthalpy (eV) |
| --- | --- | --- |
| C-F | fluorine atom, [F] + FC(F)C=Cc1onc2c(Cl)nc[c]c12 | 5.403 |
| C-Cl | Fc1cn[c]c2noc(C=CC(F)F)c12 + chlorine atom, [Cl] | 3.969 |
| C-C | Fc1cnc(Cl)c2no[c]c12 + [CH]=CC(F)F | 5.525 |
| C-C | [CH]=Cc1onc2c(Cl)ncc(F)c12 + F[CH]F | 4.579 |
| C-F | F[CH]C=Cc1onc2c(Cl)ncc(F)c12 + fluorine atom, [F] | 4.114 |
| C-H | Fc1[c]nc(Cl)c2noc(C=CC(F)F)c12 + hydrogen atom, [H] | 4.863 |
| C-H | Fc1cnc(Cl)c2noc([C]=CC(F)F)c12 + hydrogen atom, [H] | 4.388 |
| C-H | Fc1cnc(Cl)c2noc(C=[C]C(F)F)c12 + hydrogen atom, [H] | 4.962 |
| C-H | F[C](F)C=Cc1onc2c(Cl)ncc(F)c12 + hydrogen atom, [H] | 3.456 |